Geometry and vibrations, calculated (gas phase, Å, at the energy minimum)

C#CC/C=C/C(=O)CC1CC1, C10H12O

23
C10H12O
C -3.82 1.78 1.80
C -3.27 2.21 0.82
C -2.59 2.73 -0.37
C -1.32 2.01 -0.72
C -0.78 0.99 -0.04
C 0.49 0.37 -0.49
O 1.05 0.70 -1.51
C 1.05 -0.71 0.42
C 2.27 -1.38 -0.13
C 2.10 -2.60 -0.98
C 2.65 -2.73 0.41
H -4.31 1.41 2.66
H -2.36 3.79 -0.23
H -3.27 2.68 -1.22
H -0.80 2.35 -1.61
H -1.25 0.62 0.86
H 1.25 -0.23 1.39
H 0.26 -1.43 0.62
H 3.08 -0.72 -0.40
H 2.77 -2.74 -1.81
H 1.09 -2.95 -1.16
H 2.01 -3.17 1.16
H 3.70 -2.96 0.52

Frequencies (harmonic, cm-1): 36, 37, 72, 77, 136, 142, 204, 222, 292, 323, 349, 357, 417, 542, 605, 648, 660, 730, 765, 778, 819, 853, 878, 908, 928, 961, 974, 1007, 1017, 1042, 1051, 1075, 1105, 1133, 1161, 1201, 1231, 1241, 1265, 1283, 1328, 1351, 1376, 1434, 1461, 1465, 1476, 1522, 1692, 1758, 2181, 3010, 3034, 3049, 3064, 3142, 3147, 3167, 3176, 3184, 3229, 3242, 3462
Zero-point energy: 499 kJ/mol
Entropy at 298.15 K (vibrations below 60 cm^-1 counted as 60): 455.5 J/(mol K)
Rotational constants (GHz): 2.698, 0.422, 0.379

C#CCSSCCOC, C6H10OS2

19
C6H10OS2
C 1.26 3.08 -0.03
C 2.09 2.22 0.11
C 3.09 1.18 0.28
S 2.44 -0.52 0.05
S 1.24 -0.76 1.67
C -0.38 -0.21 1.08
C -0.97 -1.18 0.08
O -2.22 -0.67 -0.33
C -2.82 -1.50 -1.29
H 0.52 3.83 -0.15
H 3.88 1.27 -0.47
H 3.55 1.24 1.26
H -1.00 -0.16 1.97
H -0.30 0.78 0.65
H -0.30 -1.29 -0.78
H -1.09 -2.17 0.54
H -3.77 -1.04 -1.57
H -3.02 -2.50 -0.88
H -2.19 -1.61 -2.18

Frequencies (harmonic, cm-1): 26, 52, 72, 88, 122, 154, 181, 220, 235, 264, 318, 368, 432, 466, 524, 648, 654, 704, 744, 790, 874, 968, 996, 1034, 1085, 1170, 1183, 1202, 1223, 1226, 1258, 1264, 1310, 1418, 1452, 1472, 1482, 1500, 1513, 1529, 2176, 2986, 2996, 3027, 3052, 3057, 3066, 3116, 3141, 3144, 3463
Zero-point energy: 391 kJ/mol
Entropy at 298.15 K (vibrations below 60 cm^-1 counted as 60): 456.6 J/(mol K)
Rotational constants (GHz): 1.629, 0.627, 0.535

N[C@@H](/C=N/O)c1n[nH]c2nccnc12, C7H8N6O

22
C7H8N6O
N 1.63 -1.49 -1.09
C 0.43 -1.69 -0.27
C 0.75 -1.72 1.20
N 0.55 -2.79 1.86
O 0.94 -2.64 3.20
C -0.54 -0.59 -0.56
N -1.78 -0.83 -0.92
N -2.39 0.37 -1.09
C -1.54 1.40 -0.85
N -1.78 2.71 -0.91
C -0.70 3.42 -0.60
C 0.54 2.86 -0.25
N 0.76 1.55 -0.19
C -0.31 0.81 -0.49
H 2.06 -0.60 -0.86
H 2.31 -2.21 -0.88
H -0.03 -2.64 -0.53
H 1.16 -0.83 1.68
H 0.74 -3.50 3.57
H -3.35 0.41 -1.37
H -0.81 4.50 -0.63
H 1.37 3.51 -0.01

Frequencies (harmonic, cm-1): 30, 52, 110, 130, 190, 225, 232, 258, 310, 365, 380, 408, 432, 458, 482, 523, 549, 601, 616, 648, 716, 763, 796, 826, 874, 890, 939, 959, 974, 980, 1054, 1071, 1104, 1125, 1159, 1196, 1238, 1264, 1275, 1307, 1336, 1388, 1400, 1413, 1438, 1473, 1533, 1550, 1601, 1633, 1662, 1698, 3102, 3115, 3183, 3198, 3483, 3575, 3685, 3843
Zero-point energy: 436 kJ/mol
Entropy at 298.15 K (vibrations below 60 cm^-1 counted as 60): 450.3 J/(mol K)
Rotational constants (GHz): 1.279, 0.428, 0.394

CS[C@@H]1CCC[C@@H](C(C)C)O1, C9H18OS

29
C9H18OS
C -0.92 3.13 0.41
S -0.91 1.91 1.73
C -1.68 0.54 0.81
C -1.88 -0.65 1.74
C -0.56 -1.34 2.04
C 0.16 -1.66 0.73
C 0.32 -0.41 -0.12
C 0.93 -0.64 -1.49
C 2.30 -1.30 -1.38
C 1.04 0.68 -2.25
O -0.97 0.18 -0.35
H -0.28 2.81 -0.41
H -0.54 4.06 0.82
H -1.93 3.28 0.04
H -2.64 0.91 0.45
H -2.38 -0.33 2.66
H -2.55 -1.35 1.23
H 0.07 -0.69 2.64
H -0.73 -2.25 2.61
H -0.40 -2.40 0.16
H 1.15 -2.09 0.94
H 0.93 0.31 0.43
H 0.25 -1.31 -2.04
H 2.76 -1.37 -2.36
H 2.24 -2.31 -0.97
H 2.96 -0.71 -0.74
H 1.47 0.51 -3.24
H 1.70 1.37 -1.71
H 0.07 1.15 -2.37

Frequencies (harmonic, cm-1): 57, 72, 82, 134, 156, 175, 190, 231, 245, 258, 317, 339, 376, 411, 418, 476, 485, 531, 606, 734, 750, 829, 861, 884, 909, 926, 934, 956, 976, 980, 986, 1012, 1062, 1080, 1101, 1126, 1152, 1179, 1203, 1220, 1232, 1282, 1300, 1309, 1348, 1353, 1361, 1376, 1378, 1388, 1396, 1403, 1416, 1424, 1473, 1479, 1487, 1491, 1496, 1500, 1503, 1512, 1524, 2980, 3022, 3026, 3027, 3033, 3037, 3040, 3046, 3073, 3086, 3095, 3097, 3099, 3103, 3121, 3134, 3135, 3151
Zero-point energy: 683 kJ/mol
Entropy at 298.15 K (vibrations below 60 cm^-1 counted as 60): 462.8 J/(mol K)
Rotational constants (GHz): 1.273, 0.752, 0.545

CSc1cc2cncnc2o1, C7H6N2OS

17
C7H6N2OS
C 1.13 0.43 3.26
S -0.62 0.21 2.86
C -0.51 -0.02 1.15
C -1.14 -0.92 0.35
C -0.77 -0.57 -0.99
C -0.99 -0.99 -2.30
N -0.41 -0.38 -3.32
C 0.40 0.65 -3.05
N 0.71 1.16 -1.85
C 0.10 0.53 -0.87
O 0.26 0.87 0.43
H 1.69 -0.46 3.00
H 1.53 1.30 2.75
H 1.17 0.59 4.34
H -1.77 -1.72 0.68
H -1.64 -1.83 -2.53
H 0.86 1.14 -3.90

Frequencies (harmonic, cm-1): 46, 90, 154, 170, 237, 263, 329, 406, 435, 499, 615, 619, 645, 661, 726, 798, 820, 831, 910, 937, 939, 982, 991, 1000, 1099, 1130, 1191, 1245, 1273, 1321, 1352, 1360, 1426, 1469, 1475, 1493, 1570, 1620, 1645, 3061, 3158, 3167, 3183, 3205, 3270
Zero-point energy: 322 kJ/mol
Entropy at 298.15 K (vibrations below 60 cm^-1 counted as 60): 398.9 J/(mol K)
Rotational constants (GHz): 3.126, 0.572, 0.499